Enthalpies of homolysis, calculated (gas phase, 298.15 K, machine-learned potential, ±1.9 kJ/mol)

C1CC2NC2CCN1

bond,radicals formed,enthalpy of homolysis (kJ/mol)
C-H,C1C[C]2NC2CCN1 + [H],427
C-H,[CH]1CNCCC2NC12 + [H],399
N-H,C1CC2[N]C2CCN1 + [H],395
N-H,C1CC2NC2CC[N]1 + [H],394
C-H,[CH]1CC2NC2CCN1 + [H],387

CONc1ccncn1

bond,radicals formed,enthalpy of homolysis (kJ/mol)
C-H,CONc1[c]cncn1 + [H],482
C-H,CONc1ccn[c]n1 + [H],455
C-H,CONc1c[c]ncn1 + [H],449
C-H,[CH2]ONc1ccncn1 + [H],410
C-N,CO[NH] + [c]1ccncn1,357
N-H,CO[N]c1ccncn1 + [H],342
C-O,[CH3] + [O]Nc1ccncn1,223
N-O,C[O] + [NH]c1ccncn1,210

CC(N)C1CCCCC1

bond,radicals formed,enthalpy of homolysis (kJ/mol)
C-H,[CH2]C(N)C1CCCCC1 + [H],424
N-H,CC([NH])C1CCCCC1 + [H],417
C-H,CC(N)C1[CH]CCCC1 + [H],414
C-H,CC(N)C1CC[CH]CC1 + [H],414
C-H,CC(N)C1C[CH]CCC1 + [H],413
C-H,CC(N)[C]1CCCCC1 + [H],404
C-H,C[C](N)C1CCCCC1 + [H],380
C-N,C[CH]C1CCCCC1 + [NH2],355
C-C,[CH3] + N[CH]C1CCCCC1,343
C-C,C[CH]N + [CH]1CCCCC1,337

C#CC(C)COC

bond,radicals formed,enthalpy of homolysis (kJ/mol)
C-H,[C]#CC(C)COC + [H],557
C-C,[C]#C + C[CH]COC,521
C-H,C#CC([CH2])COC + [H],430
C-H,C#CC(C)CO[CH2] + [H],403
C-H,C#CC(C)[CH]OC + [H],402
C-H,C#C[C](C)COC + [H],367
C-O,C#CC([CH2])C + C[O],365
C-O,C#CC(C)C[O] + [CH3],349
C-C,C#C[CH]COC + [CH3],334
C-C,C#C[CH]C + [CH2]OC,313

C#CCC=CCN

bond,radicals formed,enthalpy of homolysis (kJ/mol)
C-H,[C]#CCC=CCN + [H],558
C-C,[C]#C + [CH2]C=CCN,461
C-H,C#CC[C]=CCN + [H],459
C-H,C#CCC=[C]CN + [H],455
N-H,C#CCC=CC[NH] + [H],420
C-C,[CH]=CCC#C + [CH2]N,395
C-C,C#C[CH2] + [CH]=CCN,375
C-H,C#C[CH]C=CCN + [H],329
C-H,C#CCC=C[CH]N + [H],326
C-N,C#CCC=C[CH2] + [NH2],298

CS(=O)(=O)C=CBr

bond,radicals formed,enthalpy of homolysis (kJ/mol)
C-H,CS(=O)(=O)[C]=CBr + [H],472
C-H,CS(=O)(=O)C=[C]Br + [H],457
C-H,[CH2]S(=O)(=O)C=CBr + [H],436
C-Br,[CH]=CS(C)(=O)=O + [Br],331
C-S,C[S](=O)=O + [CH]=CBr,328
C-S,[CH3] + O=[S](=O)C=CBr,304